Vibrations, calculated (isolated molecules, harmonic)

C=C(CO/C=C\[S@](C)=O)c1ccc(F)cc1, C12H13FO2S:

Harmonic vibrations (cm^-1): 22, 28, 36, 63, 87, 90, 117, 173, 208, 234, 246, 290, 308, 337, 355, 377, 402, 420, 477, 480, 496, 513, 598, 643, 657, 683, 688, 716, 726, 758, 799, 831, 843, 860, 920, 935, 950, 954, 961, 968, 978, 985, 1033, 1046, 1105, 1118, 1121, 1139, 1181, 1214, 1271, 1301, 1309, 1321, 1325, 1350, 1370, 1396, 1436, 1451, 1458, 1468, 1505, 1554, 1633, 1656, 1679, 1687, 3041, 3043, 3113, 3149, 3152, 3155, 3155, 3193, 3196, 3214, 3218, 3218, 3240
Zero-point energy: 6.102 eV
Entropy at 298.15 K (vibrations below 60 cm^-1 counted as 60): 534.3 J/(mol K)
Rotational constants (GHz): 0.576, 0.352, 0.249

C=C(CO/C=C\[S@](C)=O)c1ccc(N)cc1, C12H15NO2S:

Harmonic vibrations (cm^-1): 20, 31, 38, 66, 87, 91, 115, 171, 208, 232, 248, 286, 299, 309, 337, 359, 372, 381, 414, 478, 482, 495, 508, 590, 604, 650, 659, 685, 696, 717, 729, 759, 800, 829, 841, 854, 922, 925, 949, 952, 957, 969, 973, 985, 1031, 1044, 1092, 1101, 1119, 1141, 1150, 1204, 1216, 1304, 1313, 1315, 1322, 1352, 1359, 1371, 1396, 1450, 1451, 1466, 1469, 1505, 1560, 1622, 1656, 1674, 1679, 1683, 3040, 3041, 3114, 3148, 3150, 3152, 3154, 3172, 3174, 3192, 3195, 3213, 3239, 3573, 3677
Zero-point energy: 6.779 eV
Entropy at 298.15 K (vibrations below 60 cm^-1 counted as 60): 542.1 J/(mol K)
Rotational constants (GHz): 0.580, 0.361, 0.255

C=C(CO/C=C\S)c1ccc([N+](=O)[O-])cc1, C11H11NO3S:

Harmonic vibrations (cm^-1): 24, 31, 42, 63, 71, 103, 126, 167, 201, 249, 263, 280, 320, 336, 414, 426, 448, 487, 502, 537, 588, 611, 639, 657, 702, 721, 737, 750, 764, 783, 847, 868, 878, 893, 936, 942, 960, 984, 995, 1004, 1034, 1058, 1118, 1126, 1132, 1143, 1202, 1236, 1302, 1314, 1340, 1351, 1370, 1386, 1396, 1432, 1458, 1502, 1536, 1582, 1647, 1649, 1678, 1688, 2709, 3033, 3103, 3149, 3159, 3199, 3199, 3219, 3234, 3235, 3240
Zero-point energy: 5.487 eV
Entropy at 298.15 K (vibrations below 60 cm^-1 counted as 60): 523.9 J/(mol K)
Rotational constants (GHz): 0.738, 0.316, 0.263

C=C(CO/C=C\SC)C(=O)O, C7H10O3S:

Harmonic vibrations (cm^-1): 31, 44, 55, 71, 99, 136, 169, 215, 238, 321, 338, 360, 414, 491, 519, 586, 628, 659, 691, 717, 750, 783, 827, 844, 913, 953, 980, 990, 997, 1010, 1071, 1124, 1172, 1243, 1262, 1323, 1348, 1376, 1396, 1434, 1457, 1470, 1493, 1498, 1669, 1688, 1786, 3042, 3056, 3112, 3144, 3148, 3157, 3166, 3202, 3261, 3779
Zero-point energy: 4.445 eV
Entropy at 298.15 K (vibrations below 60 cm^-1 counted as 60): 469.3 J/(mol K)
Rotational constants (GHz): 2.416, 0.402, 0.379

C=C(CO/C=C\SC)OC, C7H12O2S:

Harmonic vibrations (cm^-1): 22, 42, 53, 84, 131, 138, 173, 232, 257, 262, 332, 362, 424, 489, 498, 580, 673, 716, 746, 748, 796, 843, 880, 889, 948, 976, 986, 1012, 1069, 1101, 1168, 1186, 1228, 1232, 1296, 1328, 1354, 1375, 1420, 1435, 1478, 1486, 1493, 1497, 1502, 1519, 1680, 1710, 3024, 3026, 3048, 3095, 3108, 3137, 3149, 3160, 3160, 3180, 3204, 3275
Zero-point energy: 4.923 eV
Entropy at 298.15 K (vibrations below 60 cm^-1 counted as 60): 461.3 J/(mol K)
Rotational constants (GHz): 2.779, 0.456, 0.420

C=C(CO/C=C\SC)Oc1ccccc1, C12H14O2S:

Harmonic vibrations (cm^-1): 12, 19, 34, 39, 43, 92, 112, 122, 172, 212, 251, 275, 326, 376, 414, 420, 456, 483, 513, 609, 623, 640, 682, 705, 726, 737, 749, 767, 794, 827, 846, 856, 881, 913, 930, 973, 978, 984, 989, 1003, 1008, 1021, 1043, 1059, 1091, 1123, 1171, 1181, 1222, 1255, 1304, 1316, 1327, 1347, 1355, 1374, 1403, 1441, 1479, 1488, 1491, 1493, 1529, 1641, 1644, 1678, 1701, 3043, 3046, 3128, 3134, 3149, 3155, 3172, 3182, 3189, 3196, 3202, 3205, 3212, 3268
Zero-point energy: 6.326 eV
Entropy at 298.15 K (vibrations below 60 cm^-1 counted as 60): 529.2 J/(mol K)
Rotational constants (GHz): 0.735, 0.361, 0.266